Electron affinities of radicals (computed, isolated molecules, 298.15 K, ±0.5 kcal/mol)

radical,anion,electron affinity (kcal/mol)
COc1cc([NH])ccc1C=O,COc1cc([NH-])ccc1C=O,56.5